Calculated geometry and vibrations (gas phase, Å, at the energy minimum):

C=C[C@@H](C=O)S/C=C\c1ccncc1, C11H11NOS

Vibrational wavenumbers, cm⁻¹: 18, 29, 58, 66, 75, 103, 160, 185, 232, 261, 283, 306, 386, 405, 430, 489, 510, 548, 626, 656, 684, 706, 742, 760, 789, 837, 875, 879, 942, 955, 956, 979, 1002, 1008, 1009, 1015, 1082, 1092, 1115, 1159, 1208, 1212, 1226, 1246, 1263, 1285, 1324, 1365, 1398, 1412, 1443, 1463, 1529, 1592, 1639, 1649, 1690, 1772, 2948, 3100, 3151, 3160, 3161, 3172, 3174, 3180, 3192, 3206, 3248
Zero-point energy: 507.3 kJ/mol
Entropy at 298.15 K (vibrations below 60 cm^-1 counted as 60): 499.4 J/(mol K)
Rotational constants (GHz): 1.423, 0.275, 0.243

25
C=C[C@@H](C=O)S/C=C\c1ccncc1
C -0.53 -1.74 0.46
H 4.54 1.62 -1.36
C 3.91 2.45 -1.09
C -1.86 -1.40 -0.04
C 2.29 1.05 1.78
C 2.46 0.97 0.28
H 1.71 1.92 2.14
H 3.18 0.19 0.03
H -5.12 -2.08 0.58
C 2.85 2.29 -0.30
H -0.47 -2.67 1.01
H -3.61 0.43 -2.29
H -2.86 -2.68 1.37
N -4.49 -0.79 -0.88
H 2.22 3.14 -0.05
S 0.82 0.53 -0.40
H 4.16 3.42 -1.49
H -1.29 -0.06 -1.65
C -2.10 -0.51 -1.10
C -4.25 -1.64 0.11
C 0.60 -1.02 0.38
H 1.50 -1.42 0.85
C -2.98 -1.98 0.56
O 2.73 0.22 2.54
C -3.41 -0.25 -1.47

CCCC(=O)C(=O)CS, C6H10O2S

Vibrational wavenumbers, cm⁻¹: 31, 58, 87, 101, 129, 156, 248, 267, 280, 321, 370, 392, 535, 549, 649, 733, 760, 804, 815, 887, 908, 969, 1048, 1069, 1104, 1143, 1177, 1249, 1256, 1281, 1328, 1350, 1420, 1423, 1448, 1451, 1499, 1510, 1516, 1760, 1767, 2715, 3034, 3037, 3055, 3064, 3091, 3097, 3114, 3121, 3169
Zero-point energy: 396.8 kJ/mol
Entropy at 298.15 K (vibrations below 60 cm^-1 counted as 60): 436.3 J/(mol K)
Rotational constants (GHz): 2.726, 0.642, 0.577

19
CCCC(=O)C(=O)CS
C 1.10 1.17 -1.10
O 0.25 0.57 1.52
C -1.40 -1.50 2.45
C -0.86 -1.47 1.05
H 0.57 1.26 -3.20
H -1.80 -2.49 2.66
O -1.02 -2.36 0.25
H 2.02 2.17 -2.78
C 0.32 -0.09 -0.79
H 0.50 2.04 -0.80
H -2.03 0.77 2.66
C -0.06 -0.22 0.66
H -0.60 -0.16 -1.37
S -2.79 -0.33 2.58
H 2.08 0.41 -2.87
C 1.47 1.26 -2.57
H 0.89 -0.99 -1.06
H 2.00 1.20 -0.48
H -0.64 -1.24 3.18

CC(=O)O/C=C/OC[S@@](C)=O, C6H10O4S

Vibrational wavenumbers, cm⁻¹: 21, 37, 48, 67, 84, 128, 153, 201, 224, 248, 315, 325, 366, 374, 396, 452, 595, 610, 678, 682, 757, 807, 901, 921, 935, 949, 1006, 1014, 1030, 1071, 1107, 1155, 1213, 1264, 1272, 1316, 1325, 1337, 1345, 1411, 1456, 1469, 1481, 1487, 1488, 1728, 1818, 3043, 3051, 3067, 3133, 3144, 3151, 3163, 3185, 3229, 3248
Zero-point energy: 421.6 kJ/mol
Entropy at 298.15 K (vibrations below 60 cm^-1 counted as 60): 482.9 J/(mol K)
Rotational constants (GHz): 1.952, 0.410, 0.369

21
CC(=O)O/C=C/OC[S@@](C)=O
H 4.42 -0.47 0.92
S -2.33 -0.87 0.59
H -4.21 0.52 0.94
H 0.49 2.29 -0.09
C -2.02 0.29 -0.80
H -1.50 -0.29 -1.57
C 0.75 0.22 -0.38
H -3.61 -0.21 2.45
C 4.31 -0.52 -0.16
H -3.00 0.59 -1.16
O -3.24 -1.88 0.01
H -2.74 1.18 1.74
O 2.40 -1.78 -0.91
H 4.63 0.43 -0.57
C -3.33 0.29 1.53
C 2.86 -0.77 -0.48
O 2.12 0.34 -0.19
O -1.32 1.44 -0.43
H 0.39 -0.78 -0.57
C 0.03 1.33 -0.29
H 4.90 -1.33 -0.56